Tautomeric equilibria (computed, gas phase, 298.15 K, ±0.4 kcal/mol)

tautomer A	tautomer B	ΔH (A to B) (kcal/mol)	ΔG (A to B) (kcal/mol)
CC(CN(C)C)[N+](=O)[O-]	CC(CN(C)C)=[N+]([O-])O	11.3	11.5
CC(CO)CC(N)=O	CC(CO)CC(=N)O	13.5	13.4
CC(CO)CC(N)=O	CC(C=C(N)O)CO	22.0	22.0